A distorted molecule: calculated positions (Å) and forces (meV/Å, ±9); atoms in the order of the SMILES, hydrogens last

# C[S@](=O)[C@@](O)(C#N)CCO

Energy above the relaxed shape: 9117 meV

C1: at (1.587, 0.648, -1.093); force (4272, 119, -6962)
S2: at (1.664, -0.273, 0.274); force (387, -6671, 165)
O3: at (2.274, -1.732, -0.262); force (-1441, 3747, 1265)
C4: at (-0.471, -0.735, -0.063); force (14598, -17348, 4684)
O5: at (-0.220, -1.753, -1.127); force (-263, 927, -130)
C6: at (-0.461, -1.683, 1.255); force (-3750, -91, 2715)
N7: at (-0.864, -2.240, 2.271); force (2316, 2463, -4723)
C8: at (-1.150, 0.273, -0.275); force (-11089, 4508, 2370)
C9: at (-1.249, 1.229, 0.849); force (5269, -8965, 1795)
O10: at (0.109, 1.502, 1.069); force (-1372, 7367, 4296)
H11: at (1.229, 1.600, -0.879); force (-704, 1584, 140)
H12: at (1.105, 0.160, -2.168); force (1169, 1104, 3394)
H13: at (2.836, 0.807, -1.390); force (-3514, -322, 560)
H14: at (0.720, -2.305, -1.248); force (-2165, 2852, 2021)
H15: at (-0.883, 0.499, -1.150); force (1630, 3322, -6998)
H16: at (-2.018, -0.454, -0.470); force (-1076, 1961, 11)
H17: at (-1.470, 0.603, 1.729); force (-982, 242, -233)
H18: at (-1.924, 1.846, 0.714); force (-5579, 6953, -1273)
H19: at (-0.144, 2.398, 1.828); force (2295, -3752, -3098)

Bond to hydrogen, length, relaxed length, force on H away from its neighbour:
C1–H11 1.039 1.087 1722
C1–H12 1.275 1.087 -3726
C1–H13 1.294 1.087 -3561
O5–H14 1.097 0.982 -3514
C8–H15 0.942 1.089 7757
C8–H16 1.149 1.091 -430
C9–H17 1.102 1.092 -127
C9–H18 0.924 1.092 8900
O10–H19 1.201 0.958 -5240